Conformers (calculated, gas phase, atoms numbered as in the SMILES, hydrogens last, from a machine-learned potential, ±0.4 kJ/mol)

C[C@H]1CSCC[C@@H]1CS[C@@H]1CCCCCCN1:

{"conformer": "1", "shape": "C6-C7-C8-S9 -65°; C7-C8-S9-C10 -158°; C8-S9-C10-C11 -179°; C1 on C2 equatorial; C8 on C7 equatorial", "relative_energy_kj_per_mol": 0.00}
{"conformer": "2", "shape": "C6-C7-C8-S9 -69°; C7-C8-S9-C10 99°; C8-S9-C10-C11 -177°; C1 on C2 equatorial; C8 on C7 equatorial", "relative_energy_kj_per_mol": 1.92}
{"conformer": "3", "shape": "C6-C7-C8-S9 67°; C7-C8-S9-C10 -168°; C8-S9-C10-C11 -175°; C1 on C2 equatorial; C8 on C7 equatorial", "relative_energy_kj_per_mol": 7.46}
{"conformer": "4", "shape": "C6-C7-C8-S9 148°; C7-C8-S9-C10 -96°; C8-S9-C10-C11 -173°; C1 on C2 equatorial; C8 on C7 equatorial", "relative_energy_kj_per_mol": 9.23}
{"conformer": "5", "shape": "C6-C7-C8-S9 64°; C7-C8-S9-C10 76°; C8-S9-C10-C11 -173°", "relative_energy_kj_per_mol": 13.41}

CN(CC(F)(F)F)C(=O)C[SiH3]:

{"conformer": "1", "shape": "C1-N2-C3-C4 -74°; N2-C3-C4-F5 -56°; C1-N2-C8-O9 178°; N2-C8-C10-Si11 -90°", "relative_energy_kj_per_mol": 0.00}
{"conformer": "2", "shape": "C1-N2-C3-C4 -80°; N2-C3-C4-F5 -57°; C1-N2-C8-O9 -177°; N2-C8-C10-Si11 92°", "relative_energy_kj_per_mol": 0.59}
{"conformer": "3", "shape": "C1-N2-C3-C4 -75°; N2-C3-C4-F5 -177°; C1-N2-C8-O9 179°; N2-C8-C10-Si11 173°", "relative_energy_kj_per_mol": 0.64}
{"conformer": "4", "shape": "C1-N2-C3-C4 -78°; N2-C3-C4-F5 -179°; C1-N2-C8-O9 -1°; N2-C8-C10-Si11 178°", "relative_energy_kj_per_mol": 1.75}
{"conformer": "5", "shape": "C1-N2-C3-C4 -79°; N2-C3-C4-F5 61°; C1-N2-C8-O9 -2°; N2-C8-C10-Si11 82°", "relative_energy_kj_per_mol": 2.24}